## Geometry and vibrations of C=CO[C@H](/C=C\CN)c1ccc([N+](=O)[O-])cc1, C12H14N2O3, calculated (isolated molecules, Å, at the energy minimum)

Frequencies (harmonic, cm-1): 29, 48, 50, 60, 82, 101, 109, 140, 172, 198, 235, 248, 262, 272, 326, 374, 414, 418, 462, 505, 529, 534, 560, 620, 642, 688, 708, 711, 761, 766, 833, 855, 861, 864, 878, 907, 925, 978, 989, 995, 1002, 1019, 1021, 1036, 1053, 1078, 1100, 1129, 1133, 1195, 1208, 1224, 1237, 1272, 1301, 1313, 1326, 1350, 1354, 1370, 1387, 1410, 1437, 1444, 1454, 1529, 1538, 1582, 1649, 1656, 1657, 1681, 1713, 2998, 3045, 3081, 3144, 3162, 3168, 3184, 3208, 3224, 3233, 3237, 3280, 3493, 3579
Zero-point energy: 652 kJ/mol
Entropy at 298.15 K (vibrations below 60 cm^-1 counted as 60): 544.8 J/(mol K)
Rotational constants (GHz): 0.804, 0.247, 0.197

31
C=CO[C@H](/C=C\CN)c1ccc([N+](=O)[O-])cc1
H -1.458 0.540 0.003
O 3.797 -1.321 -3.714
H 1.386 2.560 -0.398
C -0.952 -1.166 2.050
C 2.532 1.330 -1.729
H -2.824 -2.150 1.946
H -3.588 2.574 2.155
C -2.778 2.009 1.723
H -0.652 -1.674 2.960
C -2.033 -1.836 1.257
C 1.775 -0.965 -1.948
H -0.979 -3.585 1.104
H 0.470 0.332 2.385
C 0.613 0.564 -0.484
N 3.730 -0.201 -3.228
O 4.502 0.713 -3.481
C -0.517 0.793 0.498
H -1.557 3.726 1.568
C -0.312 -0.039 1.733
H -2.909 0.948 1.596
C -1.663 2.664 1.399
H 0.077 -1.505 -0.761
N -1.471 -2.953 0.484
C 1.502 1.578 -0.829
H 1.901 -1.937 -2.396
C 2.647 0.064 -2.274
H -2.483 -1.141 0.548
H -2.215 -3.489 0.057
C 0.757 -0.708 -1.043
O -0.532 2.176 0.829
H 3.234 2.099 -2.011